Computed bond dissociation enthalpies of CC(=O)ON1CCC(C=O)CC1 (isolated molecules, 298.15 K, from a machine-learned potential, ±0.5 kcal/mol)

bond: radicals formed | bond dissociation enthalpy (kcal/mol)
- N-O: CC([O])=O + O=CC1CC[N]CC1 | 55.2
- C-O: acetyl radical (C[C]=O) + [O]N1CCC(C=O)CC1 | 66.9
- C-C: CC(=O)ON1CC[CH]CC1 + formyl radical ([CH]=O) | 82.5
- C-H: CC(=O)ON1CC[C](C=O)CC1 + hydrogen atom ([H]) | 87.2
- C-H: CC(=O)ON1CCC([C]=O)CC1 + hydrogen atom ([H]) | 89.3
- C-C: methyl radical ([CH3]) + O=[C]ON1CCC(C=O)CC1 | 92.0
- C-H: CC(=O)ON1[CH]CC(C=O)CC1 + hydrogen atom ([H]) | 95.3
- C-H: [CH2]C(=O)ON1CCC(C=O)CC1 + hydrogen atom ([H]) | 98.5
- C-H: CC(=O)ON1C[CH]C(C=O)CC1 + hydrogen atom ([H]) | 100.4